# Heats of reaction, calculated (gas phase, 298.15 K, machine-learned potential, ±0.03 eV)

reaction: type; heat of reaction (eV)
C=CC1CN(C(C)C)CCO1 + Cl = CC(C)N1CCOC(CCCl)C1: addition of hydrogen chloride to the C=C bond; -0.725
C=CC1CN(C(C)C)CCO1 + ClCl = C=CC1CN(C(C)C)C(Cl)CO1 + Cl: chlorination of a saturated carbon; -1.456
C=CC1CN(C(C)C)CCO1 + O = CC(C)N1CCOC(CCO)C1: addition of water to the C=C bond; -0.503
C=CC1CN(C(C)C)CCO1 + ClCl = C=CC1CN(C(C)CCl)CCO1 + Cl: chlorination of a saturated carbon; -1.220
C=CC1CN(C(N)=O)CCO1 + ClCl = C=CC1CN(C(N)=O)CC(Cl)O1 + Cl: chlorination of a saturated carbon; -1.449
C=CC1CN(C(N)=O)CCO1 + Br = CC(Br)C1CN(C(N)=O)CCO1: addition of hydrogen bromide to the C=C bond; -0.843
C=CC1CN(C(N)=O)CCO1 + BrBr = NC(=O)N1CCOC(C(Br)CBr)C1: addition of bromine to the C=C bond; -1.270
C=CC1CN(C(N)=O)CCO1 + O = CC(O)C1CN(C(N)=O)CCO1: addition of water to the C=C bond; -0.628
C=CC1CN(C)CCO1 + C=CC=C = CN1CCOC(C2CC=CCC2)C1: Diels-Alder reaction with 1,3-butadiene; -1.658
C=CC1CN(C)CCO1 + [H][H] = CCC1CN(C)CCO1: hydrogenation of the C=C bond; -1.369
C=CC1CN(C)CCO1 + Cl = CC(Cl)C1CN(C)CCO1: addition of hydrogen chloride to the C=C bond; -0.758
C=CC1CN(C)CCO1 + Br = CC(Br)C1CN(C)CCO1: addition of hydrogen bromide to the C=C bond; -0.870